Isomers of C7H10O2S, computed (gas phase, 298.15 K, from a machine-learned potential, ±0.8 kJ/mol)

isomer	enthalpy above the lowest of these (kJ/mol)
C=CCC(=O)/C=C/[C@H](O)S	0.0
C=CCC(=O)/C=C\[C@H](O)S	3.1